## Isomers (computed, gas phase, 298.15 K)

### C12H17F5N4O (±0.3 kcal/mol)

isomer,relative enthalpy (kcal/mol)
CC(=O)C(F)(F)c1cnc([C@@H](NC(F)(F)F)[C@@H](C)N(C)C)[nH]1,0.0
CC(=O)C(F)(F)c1cnc([C@@H](NC(F)(F)F)[C@H](C)N(C)C)[nH]1,1.1

### C8H8FN3O3 (±0.7 kcal/mol)

isomer,relative enthalpy (kcal/mol)
CC(=O)Nc1nccc(C(=O)OCF)n1,0.0
NC(=O)c1nc(F)c(CCO)c(C=O)n1,11.5
O=C[C@@H](OCCF)C(=O)c1cnnnc1,94.2

### C10H11NSi (±0.5 kcal/mol)

isomer,relative enthalpy (kcal/mol)
[SiH3]c1ccc(-c2ccccc2)[nH]1,0.0
N#Cc1ccc(/C=C/C[SiH3])cc1,14.2
N#Cc1ccc(C/C=C/[SiH3])cc1,17.3

### C7H12O2S2 (±0.2 kcal/mol)

isomer,relative enthalpy (kcal/mol)
C=C[C@@H](C)S/C=C/S(C)(=O)=O,0.0
C=C[C@@H](C)S/C=C\S(C)(=O)=O,2.0

### C13H15FO2 (±0.3 kcal/mol)

isomer,relative enthalpy (kcal/mol)
O=C1[C@@H](CCO)CC[C@@H]1c1ccc(F)cc1,0.0
O=C1[C@@H](CCO)CC[C@H]1c1ccc(F)cc1,0.6

### C10H10BrNO (±0.2 kcal/mol)

isomer,relative enthalpy (kcal/mol)
O=C(CCc1ccccc1)/N=C\Br,0.0
O=C(CCc1ccccc1)/N=C/Br,1.8